**Bond lengths and angles (calculated, gas phase, atoms numbered as in the SMILES, hydrogens last)**

**C=C[C@@H]1CC[C@H](S(C)(=O)=O)C1**

| bond | length (Å) |
| --- | --- |
| C1=C2 | 1.332 |
| C2-C3 | 1.492 |
| C3-C4 | 1.531 |
| C4-C5 | 1.527 |
| C5-C6 | 1.549 |
| C6-S7 | 1.780 |
| S7-C8 | 1.768 |
| S7=O9 | 1.435 |
| S7=O10 | 1.437 |
| C6-C11 | 1.540 |
| C11-C3 | 1.537 |
| C1-H12 | 1.080 |
| C1-H13 | 1.082 |
| C2-H14 | 1.086 |
| C3-H15 | 1.094 |
| C4-H16 | 1.088 |
| C4-H17 | 1.092 |
| C5-H18 | 1.089 |
| C5-H19 | 1.088 |
| C6-H20 | 1.089 |
| C8-H21 | 1.087 |
| C8-H22 | 1.086 |
| C8-H23 | 1.087 |
| C11-H24 | 1.088 |
| C11-H25 | 1.093 |

| angle | value (degrees) |
| --- | --- |
| C1-C2-C3 | 124.6 |
| C2-C3-C4 | 114.5 |
| C2-C3-C11 | 113.1 |
| C4-C3-C11 | 101.9 |
| C3-C4-C5 | 103.6 |
| C4-C5-C6 | 104.5 |
| C5-C6-S7 | 108.7 |
| C5-C6-C11 | 106.3 |
| S7-C6-C11 | 112.5 |
| C6-S7-C8 | 103.9 |
| C6-S7-O9 | 108.1 |
| C6-S7-O10 | 108.3 |
| C8-S7-O9 | 107.8 |
| C8-S7-O10 | 108.0 |

**CS(=O)(=O)c1ncno1**

| bond | length (Å) |
| --- | --- |
| C1-S2 | 1.756 |
| S2=O3 | 1.425 |
| S2=O4 | 1.425 |
| S2-C5 | 1.786 |
| C5:N6 | 1.292 |
| N6:C7 | 1.378 |
| C7:N8 | 1.300 |
| N8:O9 | 1.403 |
| O9:C5 | 1.326 |
| C1-H10 | 1.085 |
| C1-H11 | 1.085 |
| C1-H12 | 1.088 |
| C7-H13 | 1.076 |

| angle | value (degrees) |
| --- | --- |
| C1-S2-O3 | 109.6 |
| C1-S2-O4 | 109.7 |
| C1-S2-C5 | 100.8 |
| O3-S2-O4 | 121.2 |
| O3-S2-C5 | 106.8 |
| O4-S2-C5 | 106.8 |
| S2-C5-N6 | 126.7 |
| S2-C5-O9 | 118.0 |
| N6-C5-O9 | 115.3 |
| C5-N6-C7 | 100.7 |
| N6-C7-N8 | 115.2 |
| C7-N8-O9 | 103.3 |
| N8-O9-C5 | 105.5 |

**N#Cc1ccc(CNC(=O)[C@@H](N)C=O)cc1**

| bond | length (Å) |
| --- | --- |
| N1#C2 | 1.158 |
| C2-C3 | 1.435 |
| C3:C4 | 1.394 |
| C4:C5 | 1.389 |
| C5:C6 | 1.392 |
| C6-C7 | 1.508 |
| C7-N8 | 1.450 |
| N8-C9 | 1.342 |
| C9=O10 | 1.222 |
| C9-C11 | 1.532 |
| C11-N12 | 1.446 |
| C11-C13 | 1.519 |
| C13=O14 | 1.206 |
| C6:C15 | 1.397 |
| C15:C16 | 1.386 |
| C16:C3 | 1.398 |
| C4-H17 | 1.080 |
| C5-H18 | 1.082 |
| C7-H19 | 1.089 |
| C7-H20 | 1.088 |
| N8-H21 | 1.009 |
| C11-H22 | 1.095 |
| N12-H23 | 1.014 |
| N12-H24 | 1.008 |
| C13-H25 | 1.098 |
| C15-H26 | 1.082 |
| C16-H27 | 1.080 |

| angle | value (degrees) |
| --- | --- |
| N1-C2-C3 | 179.7 |
| C2-C3-C4 | 119.8 |
| C2-C3-C16 | 120.0 |
| C4-C3-C16 | 120.3 |
| C3-C4-C5 | 119.5 |
| C4-C5-C6 | 120.7 |
| C5-C6-C7 | 120.8 |
| C5-C6-C15 | 119.4 |
| C7-C6-C15 | 119.8 |
| C6-C7-N8 | 112.4 |
| C7-N8-C9 | 121.9 |
| N8-C9-O10 | 125.2 |
| N8-C9-C11 | 114.5 |
| O10-C9-C11 | 120.2 |